**Conformers of C=C(C)/C=C/C=N\C1CC1, computed (isolated molecules, atoms numbered as in the SMILES, hydrogens last, from a machine-learned potential, ±0.004 eV)**

conformer: shape, energy above the lowest (eV)
1: C1-C2-C4-C5 -180°; C4-C5-C6-N7 -180°; C6-N7-C8-C9 -146°, 0.000
2: C1-C2-C4-C5 34°; C4-C5-C6-N7 -179°; C6-N7-C8-C9 146°, 0.138
3: C1-C2-C4-C5 179°; C4-C5-C6-N7 -41°; C6-N7-C8-C9 131°, 0.151